**Bond dissociation enthalpy by substituent, computed (isolated molecules, 298.15 K, machine-learned potential, ±2 kJ/mol)**

substituent: molecule | product | bond dissociation enthalpy (kJ/mol)
bromo: CC(=O)C(Br)NC(=O)c1ccccc1 | CC(=O)C(Br)NC(=O)c1cc[c]cc1 + [H] | 472.7
dimethylamino: CC(=O)C(NC(=O)c1ccccc1)N(C)C | CC(=O)C(NC(=O)c1cc[c]cc1)N(C)C + [H] | 472.1
acetoxy: CC(=O)OC(NC(=O)c1ccccc1)C(C)=O | CC(=O)OC(NC(=O)c1cc[c]cc1)C(C)=O + [H] | 472.4
ethynyl: C#CC(NC(=O)c1ccccc1)C(C)=O | C#CC(NC(=O)c1cc[c]cc1)C(C)=O + [H] | 472.3
hydroxymethyl: CC(=O)C(CO)NC(=O)c1ccccc1 | CC(=O)C(CO)NC(=O)c1cc[c]cc1 + [H] | 473.1